Distorted molecules, computed positions (Å), displacements from the relaxed shape (Å), forces (kJ/mol/Å, ±0.9) and work on the way back, half of force times distance (kJ/mol). Atoms in the order of the SMILES, hydrogens last

CS[C@@H]1C=CCC[C@@H]1[Si](C)(C)C:

atom x y z dx dy dz Fx Fy Fz work
C1 0.359 2.504 1.508 -0.006 -0.020 0.004 213.6 91.9 33.0 1.5
S2 -0.222 2.522 -0.137 0.065 0.098 0.035 -59.1 -52.7 -165.4 7.4
C3 -1.215 0.978 -0.302 0.093 0.079 -0.141 -184.3 -26.9 417.4 39.1
C4 -2.371 1.044 0.898 -0.028 0.052 -0.018 524.9 -778.2 166.2 29.1
C5 -2.452 0.036 1.967 -0.026 -0.097 0.030 -156.2 631.5 -413.5 34.8
C6 -1.545 -1.069 2.119 -0.059 -0.048 -0.010 107.2 361.5 -930.2 7.2
C7 -0.204 -0.878 1.340 0.021 -0.002 0.055 -249.4 9.9 -255.2 9.6
C8 -0.502 -0.411 -0.117 0.059 0.032 0.031 -113.3 81.5 -108.1 3.7
Si9 0.923 -0.575 -1.334 0.009 0.018 -0.013 -194.8 -89.2 -70.7 1.2
C10 0.386 0.271 -2.975 -0.144 0.050 -0.015 1692.8 615.6 795.8 112.5
C11 2.473 -0.035 -0.623 -0.010 -0.143 -0.041 114.8 552.9 -166.6 36.7
C12 1.094 -2.416 -1.524 -0.080 0.009 0.087 -20.4 122.0 -651.6 27.0
H13 0.715 3.547 1.634 0.032 -0.007 -0.011 -29.1 -41.9 11.4 0.4
H14 1.289 1.902 1.693 0.069 0.035 0.044 -111.8 8.6 -12.3 4.0
H15 -0.447 2.347 2.177 -0.033 0.057 -0.051 -45.1 -44.1 84.0 2.7
H16 -1.856 1.066 -1.171 -0.049 0.061 -0.043 61.4 -1.6 -57.0 0.3
H17 -2.979 1.792 0.890 0.063 -0.024 0.046 -353.8 439.7 -1.9 16.5
H18 -3.218 0.380 2.700 0.004 0.124 0.040 60.2 -103.0 -30.5 6.9
H19 -1.283 -0.994 2.959 -0.055 0.115 -0.228 335.6 1.2 1204.1 146.4
H20 -2.008 -1.900 1.933 -0.005 0.049 0.066 -214.0 -491.0 -109.9 15.1
H21 0.253 -1.829 1.162 -0.070 -0.009 -0.115 66.4 -50.1 59.3 5.5
H22 0.436 -0.117 1.685 0.001 0.021 -0.059 76.0 36.3 132.5 3.5
H23 -1.328 -1.053 -0.485 -0.041 0.123 0.048 50.6 -24.9 -8.8 2.8
H24 -0.259 -0.117 -3.347 0.149 0.036 0.029 -1391.4 -682.5 -760.3 127.0
H25 1.312 0.101 -3.622 -0.007 0.098 0.061 -96.6 -24.0 43.9 -0.5
H26 0.595 1.303 -2.763 0.140 0.000 0.098 -140.6 74.4 -21.0 10.9
H27 2.713 -0.428 0.296 0.001 -0.071 -0.082 76.2 -115.1 181.6 3.3
H28 3.298 -0.010 -1.356 -0.029 0.076 -0.107 -8.3 -78.8 40.4 5.0
H29 2.475 1.194 -0.442 0.068 0.010 -0.005 -46.5 -278.8 -18.6 2.9
H30 1.933 -2.678 -2.281 -0.098 -0.084 -0.015 -83.6 86.8 74.3 0.1
H31 0.276 -2.936 -2.068 -0.025 -0.057 0.013 0.3 36.3 82.6 0.5
H32 1.438 -2.938 -0.779 0.073 0.021 -0.101 118.1 -267.6 454.9 21.5

Sum of the work: 684.4 kJ/mol. Energy above the relaxed shape: 635.5 kJ/mol

C[S@@](=O)[C@H](N)C(=O)NCC1CCC1:

atom x y z dx dy dz Fx Fy Fz work
C1 -0.741 -0.131 2.591 -0.015 0.054 0.056 -10.9 -493.4 -151.2 17.5
S2 -2.439 -0.482 1.789 -0.094 0.001 -0.031 51.8 150.6 -11.1 2.2
O3 -2.632 0.731 0.881 -0.027 0.110 0.035 2.5 -107.7 56.7 5.0
C4 -2.023 -1.911 0.701 -0.131 0.073 -0.139 950.9 -39.0 1003.7 133.5
N5 -1.600 -3.065 1.733 0.013 -0.025 -0.037 -734.5 156.3 -54.7 5.7
C6 -0.832 -1.659 -0.051 -0.139 0.066 0.024 783.7 -375.5 -27.8 67.2
O7 0.469 -2.387 -0.004 0.183 0.069 0.022 -660.8 297.0 43.5 49.7
N8 -0.931 -0.669 -0.839 -0.102 0.004 0.061 306.6 326.6 -297.1 24.0
C9 0.336 -0.135 -1.668 0.057 0.094 0.060 -163.6 -644.7 -48.7 36.4
C10 1.235 0.735 -0.990 0.021 0.032 -0.001 195.1 45.9 320.9 -2.6
C11 0.710 2.157 -0.441 0.035 0.074 0.107 177.6 -126.2 -1269.1 69.5
C12 2.084 2.756 -0.833 0.037 0.070 0.093 -74.9 -136.7 -209.3 15.9
C13 2.340 1.440 -1.788 0.039 0.001 0.015 -72.8 151.0 -90.5 2.0
H14 -0.394 -1.204 3.001 0.035 -0.131 -0.085 -93.9 243.0 -27.7 16.4
H15 -0.074 -0.048 1.706 -0.055 -0.100 -0.036 -29.6 107.8 83.9 6.1
H16 -0.953 0.599 3.333 -0.115 -0.064 0.127 33.1 71.5 20.0 2.9
H17 -2.688 -2.178 0.163 0.095 -0.034 -0.066 -868.7 -289.3 -622.1 15.8
H18 -0.698 -3.302 1.544 0.029 0.159 0.036 278.9 -136.7 -120.8 9.0
H19 -2.415 -3.809 1.644 -0.081 -0.068 -0.136 294.6 159.9 26.9 19.2
H20 -1.585 0.061 -0.613 -0.021 0.072 0.048 -80.6 29.0 7.7 -2.1
H21 0.825 -1.196 -2.096 0.013 -0.083 -0.022 -82.3 258.8 159.7 13.0
H22 -0.133 0.153 -2.537 0.006 -0.131 0.060 -91.2 170.4 -176.9 16.7
H23 1.772 0.079 -0.149 0.108 -0.096 -0.003 -116.8 151.0 -133.7 13.4
H24 -0.168 2.445 -1.227 -0.061 0.020 0.001 187.8 -25.8 208.7 5.9
H25 0.471 2.137 0.426 0.149 -0.063 -0.048 -319.3 27.5 1012.3 48.9
H26 2.026 3.677 -1.426 -0.032 0.019 -0.014 38.9 -5.8 67.1 1.1
H27 2.717 2.744 0.031 -0.002 0.036 0.101 60.0 36.0 14.1 -1.3
H28 2.078 1.611 -2.906 0.113 0.006 -0.077 5.5 3.7 181.8 6.7
H29 3.307 0.966 -1.820 0.006 -0.049 0.001 33.1 -4.7 33.6 -0.2

Sum of the work: 597.5 kJ/mol. Energy above the relaxed shape: 625.6 kJ/mol

CC[C@@](N)(O)Cc1ccc(C)cc1:

atom x y z dx dy dz Fx Fy Fz work
C1 -3.821 -1.966 -0.742 -0.012 -0.024 -0.009 83.9 178.1 40.6 2.8
C2 -2.493 -2.122 0.030 -0.001 0.020 0.025 6.6 -13.8 -263.8 3.4
C3 -1.494 -0.988 -0.185 0.009 0.009 -0.017 -91.4 11.5 31.6 0.6
N4 -1.219 -0.818 -1.601 -0.018 -0.009 -0.032 195.7 33.1 105.7 3.6
O5 -2.132 0.175 0.403 0.001 0.032 -0.021 -128.9 -205.8 -22.5 3.1
C6 -0.212 -1.308 0.578 -0.011 0.015 -0.005 18.1 -158.6 61.0 1.4
C7 0.806 -0.257 0.507 -0.009 -0.037 -0.008 51.3 213.5 98.5 4.6
C8 0.797 0.823 1.430 0.000 -0.009 -0.002 63.3 -21.7 -64.1 -0.2
C9 1.728 1.869 1.322 0.022 -0.012 -0.017 -172.6 1.8 146.2 3.2
C10 2.645 1.895 0.310 -0.021 -0.017 -0.020 157.0 175.9 -4.8 3.1
C11 3.625 3.079 0.237 -0.005 0.020 0.024 -56.5 -166.2 -219.9 4.2
C12 2.697 0.874 -0.606 0.000 0.021 -0.028 -65.7 -84.7 45.7 1.5
C13 1.778 -0.181 -0.463 -0.009 0.013 0.025 84.6 -101.1 -203.2 3.6
H14 -3.649 -1.916 -1.819 0.014 0.007 -0.006 -16.4 -29.6 10.3 0.2
H15 -4.324 -1.024 -0.443 -0.039 -0.012 -0.014 31.7 -40.7 -16.7 0.3
H16 -4.474 -2.747 -0.464 0.018 0.014 0.050 -66.2 -97.3 -6.7 1.4
H17 -2.018 -3.044 -0.332 -0.012 0.012 0.005 -0.1 16.7 20.8 -0.2
H18 -2.698 -2.225 1.040 -0.014 0.021 -0.033 -25.5 -10.1 194.1 3.1
H19 -2.026 -0.490 -2.053 0.004 0.009 0.004 -122.4 41.4 -60.9 0.2
H20 -0.515 -0.061 -1.684 -0.020 0.032 0.002 -51.4 -68.4 -10.9 0.6
H21 -1.516 0.859 0.407 -0.011 -0.014 0.018 156.3 177.4 -0.2 2.1
H22 -0.442 -1.499 1.666 0.027 0.018 0.044 -5.9 10.3 -112.8 2.5
H23 0.221 -2.246 0.150 0.009 -0.008 -0.009 -43.6 55.0 31.5 0.6
H24 0.098 0.810 2.240 0.025 -0.011 0.002 -32.0 5.2 33.6 0.4
H25 1.658 2.695 2.066 -0.017 0.014 -0.001 24.1 -67.7 -65.6 0.6
H26 3.863 3.471 1.165 0.009 -0.014 -0.025 25.7 73.5 172.3 2.6
H27 4.543 2.735 -0.242 -0.023 -0.007 0.002 5.7 5.4 8.8 0.1
H28 3.225 3.846 -0.421 0.013 -0.008 -0.015 -11.0 21.6 10.9 0.2
H29 3.469 0.864 -1.357 0.024 0.020 0.003 -7.4 -10.5 -18.5 0.2
H30 1.838 -1.004 -1.210 0.006 0.004 -0.009 -6.9 55.8 59.0 0.2

Sum of the work: 50.1 kJ/mol. Energy above the relaxed shape: 49.3 kJ/mol

CC#Cc1cccc(/C=C/C(F)F)c1:

atom x y z dx dy dz Fx Fy Fz work
C1 3.323 2.421 3.387 0.000 0.000 0.000 4.0 2.0 4.0 0.0
C2 2.597 1.514 2.505 0.000 0.000 0.000 604.4 750.3 729.9 0.0
C3 2.040 0.825 1.834 0.047 0.060 0.059 -739.8 -914.3 -892.0 71.1
C4 1.271 -0.117 0.910 0.000 0.000 0.000 107.5 130.2 128.7 0.0
C5 1.661 -1.450 0.764 0.000 0.000 0.000 7.4 24.3 14.2 0.0
C6 0.950 -2.292 -0.084 0.000 0.000 0.000 -0.9 -1.5 -2.0 0.0
C7 -0.148 -1.822 -0.788 0.000 0.000 0.000 1.3 -0.5 0.5 0.0
C8 -0.557 -0.492 -0.651 0.000 0.000 0.000 -3.1 -3.3 -3.1 0.0
C9 -1.715 0.056 -1.364 0.000 0.000 0.000 0.4 -0.3 -0.2 0.0
C10 -2.595 -0.629 -2.099 0.000 0.000 0.000 0.4 1.2 -0.4 0.0
C11 -3.725 0.049 -2.778 0.000 0.000 0.000 -1.7 -1.1 -0.4 0.0
F12 -3.663 -0.160 -4.124 0.000 0.000 0.000 0.3 0.7 1.5 0.0
F13 -4.912 -0.478 -2.367 0.000 0.000 0.000 1.0 0.4 -0.1 0.0
C14 0.163 0.349 0.195 0.000 0.000 0.000 21.7 11.4 20.5 0.0
H15 3.119 3.457 3.124 0.000 0.000 0.000 1.0 -0.9 0.6 0.0
H16 3.027 2.269 4.423 0.000 0.000 0.000 0.8 0.8 -1.3 0.0
H17 4.396 2.254 3.312 0.000 0.000 0.000 -2.1 1.3 0.5 0.0
H18 2.519 -1.816 1.311 0.000 0.000 0.000 -0.7 -0.8 -0.6 0.0
H19 1.261 -3.321 -0.200 0.000 0.000 0.000 -0.3 1.3 0.5 0.0
H20 -0.679 -2.489 -1.452 0.000 0.000 0.000 -0.3 -0.2 0.3 0.0
H21 -1.856 1.128 -1.266 0.000 0.000 0.000 -0.3 0.3 0.3 0.0
H22 -2.541 -1.700 -2.239 0.000 0.000 0.000 0.2 -0.6 -0.1 0.0
H23 -3.753 1.124 -2.603 0.000 0.000 0.000 0.6 -0.1 -0.4 0.0
H24 -0.137 1.382 0.308 0.000 0.000 0.000 -1.5 -0.6 -1.0 0.0

Sum of the work: 71.1 kJ/mol. Energy above the relaxed shape: 66.8 kJ/mol